Computed bond strengths (isolated molecules, 298.15 K, some bonds left out, ±1.9 kJ/mol):

**c1ccc2c(c1)CS2**

bond,radicals formed,bond dissociation enthalpy (kJ/mol)
C-H,[c]1cccc2c1SC2 + [H],475
C-H,[c]1ccc2c(c1)CS2 + [H],472
C-H,[c]1cccc2c1CS2 + [H],472
C-H,[c]1ccc2c(c1)SC2 + [H],470
C-H,[CH]1Sc2ccccc21 + [H],383

**CSc1ccnc(S)n1**

bond,radicals formed,bond dissociation enthalpy (kJ/mol)
C-H,CSc1[c]cnc(S)n1 + [H],483
C-H,CSc1c[c]nc(S)n1 + [H],450
C-H,[CH2]Sc1ccnc(S)n1 + [H],399
S-H,CSc1ccnc([S])n1 + [H],375
C-S,CSc1ccn[c]n1 + [SH],365
C-S,C[S] + Sc1n[c]ccn1,359
C-S,[CH3] + [S]c1ccnc(S)n1,325

**C=CCC(F)Cl**

bond,radicals formed,bond dissociation enthalpy (kJ/mol)
C-F,C=CC[CH]Cl + [F],470
C-H,[CH]=CCC(F)Cl + [H],466
C-H,C=[C]CC(F)Cl + [H],456
C-C,[CH]=C + [CH2]C(F)Cl,424
C-H,C=CC[C](F)Cl + [H],413
C-H,C=C[CH]C(F)Cl + [H],366
C-Cl,C=CC[CH]F + [Cl],360
C-C,[CH2]C=C + F[CH]Cl,325

**C#CC1CCCC1N**

bond,radicals formed,bond dissociation enthalpy (kJ/mol)
C-H,[C]#CC1CCCC1N + [H],556
C-C,[C]#C + NC1[CH]CCC1,517
N-H,C#CC1CCCC1[NH] + [H],422
C-H,C#CC1[CH]CCC1N + [H],409
C-H,C#CC1CC[CH]C1N + [H],408
C-H,C#CC1C[CH]CC1N + [H],405
C-H,C#CC1CCC[C]1N + [H],384
C-N,C#CC1[CH]CCC1 + [NH2],359
C-H,C#C[C]1CCCC1N + [H],358

**OCN1C=CNC=C1**

bond,radicals formed,bond dissociation enthalpy (kJ/mol)
C-H,OCN1C=[C]NC=C1 + [H],419
C-H,OCN1[C]=CNC=C1 + [H],401
C-H,O[CH]N1C=CNC=C1 + [H],390
C-O,[OH] + [CH2]N1C=CNC=C1,369
N-H,OCN1C=C[N]C=C1 + [H],265
C-N,[CH2]O + C1=CNC=C[N]1,205

**CS(=O)CCCCl**

bond,radicals formed,bond dissociation enthalpy (kJ/mol)
C-H,[CH2]S(=O)CCCCl + [H],424
C-H,CS(=O)[CH]CCCl + [H],413
C-H,CS(=O)CC[CH]Cl + [H],409
C-H,CS(=O)C[CH]CCl + [H],408
C-C,[CH2]S(C)=O + [CH2]CCl,376
C-C,[CH2]CS(C)=O + [CH2]Cl,367
C-Cl,[CH2]CCS(C)=O + [Cl],357
C-S,C[S]=O + [CH2]CCCl,230
C-S,[CH3] + O=[S]CCCCl,228